Reaction energies, calculated (isolated molecules, 298.15 K, machine-learned potential, ±0.6 kcal/mol)

reaction: type; ΔH (kcal/mol); Gibbs energy of reaction (kcal/mol)
Cc1ccc(COC(C)N)cc1 ⇌ CC(=N)OCc1ccc(C)cc1 + hydrogen, [H][H]: reverse of the hydrogenation of the C=N bond; 13.5; 4.7
CC(=N)OCc1ccc(C)cc1[N+](=O)[O-] + water, O ⇌ CC(=N)OCc1ccc(C)cc1 + nitric acid, O[N+](=O)[O-]: reverse of the nitration of the aromatic ring with nitric acid; 28.8; 27.1
CC(=N)OCc1ccc(C)c([N+](=O)[O-])c1 + water, O ⇌ CC(=N)OCc1ccc(C)cc1 + nitric acid, O[N+](=O)[O-]: reverse of the nitration of the aromatic ring with nitric acid; 29.2; 26.8
COC(C)=N + Cc1ccc(C)cc1 ⇌ CC(=N)OCc1ccc(C)cc1 + methane, C: reverse of the exchange of groups with methane; -3.9; -1.2
CC(=N)OCc1ccc(C)cc1Cl + hydrogen chloride, Cl ⇌ CC(=N)OCc1ccc(C)cc1 + chlorine, ClCl: reverse of the chlorination of the aromatic ring; 29.8; 29.0
CC(=N)OC(Cl)c1ccc(C)cc1 + hydrogen chloride, Cl ⇌ CC(=N)OCc1ccc(C)cc1 + chlorine, ClCl: reverse of the chlorination of a saturated carbon; 30.4; 30.0
CC(=N)OCc1ccc(C)c(Cl)c1 + hydrogen chloride, Cl ⇌ CC(=N)OCc1ccc(C)cc1 + chlorine, ClCl: reverse of the chlorination of the aromatic ring; 30.5; 29.2
Cc1ccc(COC(=N)CCl)cc1 + hydrogen chloride, Cl ⇌ CC(=N)OCc1ccc(C)cc1 + chlorine, ClCl: reverse of the chlorination of a saturated carbon; 26.2; 25.3
CCC[N+](=O)[O-] + chloromethane, CCl ⇌ O=[N+]([O-])CCCCl + methane, C: reverse of the exchange of groups with methane; -3.9; -2.4
O=[N+]([O-])CCCO + hydrogen chloride, Cl ⇌ O=[N+]([O-])CCCCl + water, O: reverse of the exchange of chlorine for hydroxyl; -5.4; -5.6
NCCCCl + 2 water, O ⇌ O=[N+]([O-])CCCCl + 3 hydrogen, [H][H]: reverse of the reduction of the nitro group with hydrogen; 103.2; 100.0
O=[N+]([O-])C(Cl)CCCl + hydrogen chloride, Cl ⇌ O=[N+]([O-])CCCCl + chlorine, ClCl: reverse of the chlorination of a saturated carbon; 24.5; 23.9
C=CC[N+](=O)[O-] + hydrogen chloride, Cl ⇌ O=[N+]([O-])CCCCl: reverse of the loss of hydrogen chloride; -16.2; -5.3
chloroethane, CCCl + CC[N+](=O)[O-] ⇌ O=[N+]([O-])CCCCl + methane, C: reverse of the exchange of groups with methane; -2.4; 0.1
O=[N+]([O-])CCC(Cl)Cl + hydrogen chloride, Cl ⇌ O=[N+]([O-])CCCCl + chlorine, ClCl: reverse of the chlorination of a saturated carbon; 25.7; 25.1
O=C1CCCC(OS(=O)(=O)O)C1 + hydrogen, [H][H] ⇌ O=S(=O)(O)OC1CCCC(O)C1: reverse of the loss of hydrogen from the alcohol; -16.0; -7.0
O=S(=O)(O)OC1CCC(Cl)C(O)C1 + hydrogen chloride, Cl ⇌ O=S(=O)(O)OC1CCCC(O)C1 + chlorine, ClCl: reverse of the chlorination of a saturated carbon; 34.9; 32.8
O=S(=O)(O)O + OC1CCCC(O)C1 ⇌ O=S(=O)(O)OC1CCCC(O)C1 + water, O: reverse of the hydrolysis of the sulfonate or sulfate; -5.1; -4.4
O=S(=O)(O)OC1C=CCCC1 + water, O ⇌ O=S(=O)(O)OC1CCCC(O)C1: reverse of the loss of water; -11.4; 0.3
O=S(=O)(O)OC1CCCC(O)(Cl)C1 + hydrogen chloride, Cl ⇌ O=S(=O)(O)OC1CCCC(O)C1 + chlorine, ClCl: reverse of the chlorination of a saturated carbon; 35.3; 34.3
O=S(=O)(O)OC1CC=CCC1 + water, O ⇌ O=S(=O)(O)OC1CCCC(O)C1: reverse of the loss of water; -10.4; 1.3
ethylene, C=C + CC1CCCC(CO)N1 ⇌ C=CC1CCCC(CO)N1 + methane, C: reverse of the exchange of groups with methane; -4.5; -3.8
C=CC1NC(CO)CCC1Cl + hydrogen chloride, Cl ⇌ C=CC1CCCC(CO)N1 + chlorine, ClCl: reverse of the chlorination of a saturated carbon; 31.0; 30.1
CC(Cl)C1CCCC(CO)N1 ⇌ C=CC1CCCC(CO)N1 + hydrogen chloride, Cl: reverse of the addition of hydrogen chloride to the C=C bond; 17.1; 6.3
OCC1CCCC(CCCl)N1 ⇌ C=CC1CCCC(CO)N1 + hydrogen chloride, Cl: reverse of the addition of hydrogen chloride to the C=C bond; 15.2; 4.1
CCC1CCCC(CO)N1 ⇌ C=CC1CCCC(CO)N1 + hydrogen, [H][H]: reverse of the hydrogenation of the C=C bond; 30.3; 21.5
OCC1CCCC(C(Br)CBr)N1 ⇌ C=CC1CCCC(CO)N1 + bromine, BrBr: reverse of the addition of bromine to the C=C bond; 29.1; 17.1
C=CC1CCCC(C)N1 + methanol, CO ⇌ C=CC1CCCC(CO)N1 + methane, C: reverse of the exchange of groups with methane; -6.7; -4.4
OCCC1CCCC(CO)N1 ⇌ C=CC1CCCC(CO)N1 + water, O: reverse of the addition of water to the C=C bond; 7.9; -3.4
CC(=O)NC1CC(C(F)(F)F)CCC1Cl + hydrogen chloride, Cl ⇌ CC(=O)NC1CCCC(C(F)(F)F)C1 + chlorine, ClCl: reverse of the chlorination of a saturated carbon; 32.2; 31.2
ethane, CC + O=CNC1CCCC(C(F)(F)F)C1 ⇌ CC(=O)NC1CCCC(C(F)(F)F)C1 + methane, C: reverse of the exchange of groups with methane; -8.9; -8.6
CC(=O)NC1CCCC(C(F)(F)F)C1Cl + hydrogen chloride, Cl ⇌ CC(=O)NC1CCCC(C(F)(F)F)C1 + chlorine, ClCl: reverse of the chlorination of a saturated carbon; 27.8; 26.7
acetic acid, CC(=O)O + NC1CCCC(C(F)(F)F)C1 ⇌ CC(=O)NC1CCCC(C(F)(F)F)C1 + water, O: reverse of the hydrolysis of the C(=O)-N bond; -5.2; -4.1
O=[N+]([O-])[SiH2]OCCl + hydrogen chloride, Cl ⇌ CO[SiH2][N+](=O)[O-] + chlorine, ClCl: reverse of the chlorination of a saturated carbon; 30.0; 28.8
OCC=NCCl + hydrogen bromide, Br ⇌ OCC=NCBr + hydrogen chloride, Cl: reverse of the exchange of bromine for chlorine; -2.1; -2.0
OCC=NC(Cl)Br + hydrogen chloride, Cl ⇌ OCC=NCBr + chlorine, ClCl: reverse of the chlorination of a saturated carbon; 25.8; 25.3
OCCNCBr ⇌ OCC=NCBr + hydrogen, [H][H]: reverse of the hydrogenation of the C=N bond; 26.5; 17.6
NCN=CCO + hydrogen bromide, Br ⇌ OCC=NCBr + ammonia, N: reverse of the exchange of bromine for amino; -0.5; -1.3
OC(Cl)C=NCBr + hydrogen chloride, Cl ⇌ OCC=NCBr + chlorine, ClCl: reverse of the chlorination of a saturated carbon; 31.9; 31.1
O=CC=NCBr + hydrogen, [H][H] ⇌ OCC=NCBr: reverse of the loss of hydrogen from the alcohol; -21.1; -12.3
C=NCBr + ethanol, CCO ⇌ OCC=NCBr + methane, C: reverse of the exchange of groups with methane; -9.6; -7.6
CC=NCBr + methanol, CO ⇌ OCC=NCBr + methane, C: reverse of the exchange of groups with methane; -6.0; -3.8
C=Cc1nc(P(C)C[N+](=O)[O-])n[nH]1 ⇌ C#Cc1nc(P(C)C[N+](=O)[O-])n[nH]1 + hydrogen, [H][H]: reverse of the hydrogenation of the C#C bond to C=C; 45.2; 36.3
C#Cc1nc(P(C)CN)n[nH]1 + 2 water, O ⇌ C#Cc1nc(P(C)C[N+](=O)[O-])n[nH]1 + 3 hydrogen, [H][H]: reverse of the reduction of the nitro group with hydrogen; 102.7; 99.7
C#Cc1nc(P(C)C(Cl)[N+](=O)[O-])n[nH]1 + hydrogen chloride, Cl ⇌ C#Cc1nc(P(C)C[N+](=O)[O-])n[nH]1 + chlorine, ClCl: reverse of the chlorination of a saturated carbon; 23.2; 22.4
C#Cc1nc(P(CCl)C[N+](=O)[O-])n[nH]1 + hydrogen chloride, Cl ⇌ C#Cc1nc(P(C)C[N+](=O)[O-])n[nH]1 + chlorine, ClCl: reverse of the chlorination of a saturated carbon; 24.3; 23.7
acetylene, C#C + Cc1nc(P(C)C[N+](=O)[O-])n[nH]1 ⇌ C#Cc1nc(P(C)C[N+](=O)[O-])n[nH]1 + methane, C: reverse of the exchange of groups with methane; -2.6; -1.8
C#CN1CCC(C2CC=CCC2)C1 ⇌ C#CN1CCC(C=C)C1 + 1,3-butadiene, C=CC=C: reverse of the Diels-Alder reaction with 1,3-butadiene; 39.8; 24.5
C#CN1CCC(C(C)Br)C1 ⇌ C#CN1CCC(C=C)C1 + hydrogen bromide, Br: reverse of the addition of hydrogen bromide to the C=C bond; 19.5; 8.3
C#CN1CCC(CC)C1 ⇌ C#CN1CCC(C=C)C1 + hydrogen, [H][H]: reverse of the hydrogenation of the C=C bond; 30.2; 21.3
C#CN1CCC(CCCl)C1 ⇌ C#CN1CCC(C=C)C1 + hydrogen chloride, Cl: reverse of the addition of hydrogen chloride to the C=C bond; 14.7; 3.6
C#CN1CCC(CCBr)C1 ⇌ C#CN1CCC(C=C)C1 + hydrogen bromide, Br: reverse of the addition of hydrogen bromide to the C=C bond; 16.9; 5.6
C#CN1CCC(C)C1 + ethylene, C=C ⇌ C#CN1CCC(C=C)C1 + methane, C: reverse of the exchange of groups with methane; -5.0; -4.3
C#CN1CCC(C(C)Cl)C1 ⇌ C#CN1CCC(C=C)C1 + hydrogen chloride, Cl: reverse of the addition of hydrogen chloride to the C=C bond; 17.7; 6.3
C#CN1CCC(CCO)C1 ⇌ C#CN1CCC(C=C)C1 + water, O: reverse of the addition of water to the C=C bond; 8.9; -3.5
C=COC=O + CC[Si](C)(C)C ⇌ C=COC(=O)C[Si](C)(C)C + methane, C: reverse of the exchange of groups with methane; -14.6; -11.8
C[Si](C)(C)CC(=O)OC(Br)CBr ⇌ C=COC(=O)C[Si](C)(C)C + bromine, BrBr: reverse of the addition of bromine to the C=C bond; 28.5; 16.3
CCOC(=O)C[Si](C)(C)C ⇌ C=COC(=O)C[Si](C)(C)C + hydrogen, [H][H]: reverse of the hydrogenation of the C=C bond; 30.4; 21.6
C=COC(=O)C(Cl)[Si](C)(C)C + hydrogen chloride, Cl ⇌ C=COC(=O)C[Si](C)(C)C + chlorine, ClCl: reverse of the chlorination of a saturated carbon; 23.9; 23.3
C[Si](C)(C)CC(=O)OCCO ⇌ C=COC(=O)C[Si](C)(C)C + water, O: reverse of the addition of water to the C=C bond; 9.9; -2.2
C[Si](C)(C)CC(=O)OCCCl ⇌ C=COC(=O)C[Si](C)(C)C + hydrogen chloride, Cl: reverse of the addition of hydrogen chloride to the C=C bond; 14.3; 3.0
C=COC(=O)C[Si](C)(C)CCl + hydrogen chloride, Cl ⇌ C=COC(=O)C[Si](C)(C)C + chlorine, ClCl: reverse of the chlorination of a saturated carbon; 25.2; 24.7
C[Si](C)(C)CC(=O)OCCBr ⇌ C=COC(=O)C[Si](C)(C)C + hydrogen bromide, Br: reverse of the addition of hydrogen bromide to the C=C bond; 16.6; 5.1
acetic acid, CC(=O)O + CC(O)CF ⇌ CC(=O)OC(C)CF + water, O: reverse of the hydrolysis of the C(=O)-O bond; -1.9; -0.7
ethane, CC + CC(CF)OC=O ⇌ CC(=O)OC(C)CF + methane, C: reverse of the exchange of groups with methane; -10.1; -10.0
CC(=O)OC(CF)CCl + hydrogen chloride, Cl ⇌ CC(=O)OC(C)CF + chlorine, ClCl: reverse of the chlorination of a saturated carbon; 26.7; 26.2
CC(CF)OC(=O)CCl + hydrogen chloride, Cl ⇌ CC(=O)OC(C)CF + chlorine, ClCl: reverse of the chlorination of a saturated carbon; 22.8; 22.0